# Computed geometry (isolated molecules, Å, at the energy minimum)

## NCNC(=O)[C@H](N)c1ccccc1, C9H13N3O

26
NCNC(=O)[C@H](N)c1ccccc1
H 1.43 -1.09 2.67
H 1.12 -0.35 -2.61
H -0.21 2.97 0.25
H -0.33 1.05 1.91
C -1.74 -0.41 -0.80
C 1.21 -0.07 2.95
H 2.29 1.51 3.64
N -0.69 2.11 0.00
H 0.97 1.56 -1.23
N 0.55 0.58 1.82
O 2.17 -0.01 0.35
C -1.76 -2.13 -2.49
H 3.11 0.51 2.64
C 0.14 -0.66 -2.29
H 0.49 -0.07 3.77
C 0.25 1.13 -0.53
H -1.37 2.35 -0.70
C -0.48 0.01 -1.23
C -2.38 -1.47 -1.43
H -2.25 -2.96 -2.98
H -2.22 0.10 0.02
C 1.10 0.52 0.59
C -0.50 -1.72 -2.91
N 2.44 0.54 3.40
H -3.35 -1.79 -1.10
H -0.01 -2.23 -3.73

Rotational constants (GHz): 1.585, 0.438, 0.425

## O=C(C=C(O)O)Cc1ccco1, C8H8O4

20
O=C(C=C(O)O)Cc1ccco1
C -1.38 0.67 0.13
H 3.04 0.18 1.33
H 0.57 -0.72 -0.78
H -0.14 2.35 0.46
O 3.50 -0.57 0.77
H -0.57 1.49 1.92
O 1.91 1.05 1.68
C -0.30 1.35 0.88
H -3.57 -0.32 -2.11
C -2.83 -0.94 -0.16
C -1.96 0.89 -1.08
H -3.35 -1.83 0.16
O -1.90 -0.45 0.70
C -2.91 -0.16 -1.27
C 2.56 -0.94 -0.06
C 1.31 -0.38 -0.08
O 2.90 -1.91 -0.90
H -1.74 1.70 -1.75
H 3.81 -2.15 -0.70
C 1.05 0.66 0.86

Rotational constants (GHz): 1.823, 0.531, 0.454

## FC(F)(F)Oc1cccc(NCc2cncc3ncnnc23)c1, C14H10F3N5O

33
FC(F)(F)Oc1cccc(NCc2cncc3ncnnc23)c1
H 2.09 1.06 -1.40
F -3.75 0.53 1.36
C 1.67 -2.06 1.50
C 1.12 -0.63 -2.00
N 1.19 0.81 -1.78
N 2.98 -0.53 0.19
N 2.55 -1.98 2.52
C -2.17 1.70 -0.56
H -0.89 -2.37 -1.29
C -1.17 1.01 -1.23
C 0.42 2.58 -0.33
H -2.74 3.32 0.71
N 3.81 -0.46 1.18
C 1.88 -1.33 0.32
C 0.52 -2.89 1.58
C -1.92 2.82 0.21
F -3.23 -0.87 -0.18
C -0.13 -2.26 -0.53
H 0.35 -3.46 2.48
H -1.44 0.16 -1.84
F -5.18 0.04 -0.18
H 2.04 -0.92 -2.50
C 0.15 1.45 -1.11
H 0.30 -0.86 -2.69
C -0.61 3.25 0.31
C 0.94 -1.43 -0.74
N -0.35 -2.99 0.61
O -3.50 1.28 -0.73
H 4.30 -1.07 3.09
H 1.44 2.92 -0.23
H -0.38 4.12 0.91
C 3.56 -1.19 2.31
C -3.90 0.26 0.06

Rotational constants (GHz): 0.427, 0.185, 0.158

## C=C[C@H](S/C=C/NC(C)=O)C(C)C, C10H17NOS

30
C=C[C@H](S/C=C/NC(C)=O)C(C)C
H -1.98 -0.87 2.88
S 0.03 -1.22 -0.97
C 3.13 1.11 -2.38
C 1.96 0.14 -2.37
H 0.88 1.01 -0.72
H -3.55 -0.23 4.37
C 0.93 0.56 -3.41
C 2.53 0.37 1.22
H 2.80 2.11 -2.08
C -4.35 -0.40 3.65
H 2.33 -0.86 -2.63
H -2.61 -0.56 -0.01
H 0.04 -1.14 1.48
C -3.86 -0.36 2.23
H 3.26 0.06 1.95
C -1.93 -0.73 0.81
C 2.35 -0.31 0.08
H -5.13 0.34 3.78
H -4.78 -1.38 3.85
C 1.35 0.06 -0.96
H 0.09 -0.13 -3.47
H 2.94 -1.20 -0.11
H 3.92 0.81 -1.69
H 3.56 1.18 -3.38
H 0.52 1.55 -3.15
H 1.95 1.26 1.43
O -4.59 -0.10 1.29
H 1.39 0.64 -4.39
N -2.53 -0.67 2.06
C -0.63 -1.00 0.64

Rotational constants (GHz): 1.407, 0.261, 0.237

## C=C[C@H]1CCCCC[C@@H](B(O)OC)C1, C11H21BO2

35
C=C[C@H]1CCCCC[C@@H](B(O)OC)C1
B 1.25 -2.13 0.50
C -1.50 0.31 -0.44
C 0.72 -4.47 0.62
H 1.15 3.62 0.12
H -0.30 0.45 1.36
H -2.46 1.69 0.99
H -1.87 -0.54 -1.04
C -2.67 0.87 0.31
H 2.83 -1.62 1.52
H -0.15 0.84 -2.03
H -0.02 -5.14 0.19
H -4.16 -0.40 -0.45
H -4.73 0.85 0.78
H 2.87 2.20 -0.25
H 2.10 0.48 1.29
O 2.31 -2.40 1.32
H 0.65 -4.50 1.71
H -1.24 3.19 -0.42
C 0.88 -0.69 -0.04
C -3.92 0.42 0.21
H 0.76 -0.81 -1.13
C 2.01 0.32 0.21
C -0.48 -0.26 0.55
O 0.45 -3.17 0.13
H 1.88 1.58 -1.54
H -0.15 3.26 -1.78
C -0.43 2.65 -0.91
C -0.94 1.32 -1.45
H 2.96 -0.13 -0.12
H 0.48 2.30 1.03
H 1.72 -4.80 0.33
H -1.74 1.53 -2.16
H -0.97 -1.12 1.02
C 1.93 1.70 -0.45
C 0.78 2.60 0.02

Rotational constants (GHz): 0.857, 0.451, 0.322

## COC/C(C)=C\c1ccncc1, C10H13NO

25
COC/C(C)=C\c1ccncc1
C -0.63 1.29 0.86
H -1.67 2.01 2.59
C 0.04 -1.55 -0.15
C -1.87 -2.59 0.71
N 0.05 3.10 2.29
H -2.93 -2.69 0.53
H 1.13 -0.72 -3.34
H -1.71 -2.16 1.70
H 1.79 4.07 1.78
C 1.11 3.27 1.50
H 0.26 -1.10 0.83
H 1.53 -2.19 -2.44
H -1.37 0.54 0.62
C -0.80 2.13 1.95
H 1.19 1.15 -1.98
O -1.36 -1.74 -0.30
C 0.54 -0.69 -1.27
H 2.25 2.68 -0.21
C 0.50 1.45 0.05
H -1.39 -3.57 0.67
H -0.13 -1.88 -2.90
C 0.79 -1.40 -2.56
H 0.54 -2.53 -0.18
C 0.76 0.62 -1.14
C 1.37 2.49 0.39

Rotational constants (GHz): 1.565, 0.586, 0.444